## Conformers (computed, gas phase, atoms numbered as in the SMILES, hydrogens last, machine-learned potential, ±0.004 eV)

### NC/C=N\OC(=O)C[C@@H]1CO1

conformer	shape	energy above the lowest (eV)
1	H12-N1-C2-C3 57°; N1-C2-C3-N4 68°; C3-N4-O5-C6 178°; N4-O5-C6-O7 178°; O5-C6-C8-C9 -179°	0.000
2	H12-N1-C2-C3 -71°; N1-C2-C3-N4 72°; C3-N4-O5-C6 178°; N4-O5-C6-O7 178°; O5-C6-C8-C9 180°	0.010
3	H12-N1-C2-C3 -172°; N1-C2-C3-N4 -72°; C3-N4-O5-C6 -178°; N4-O5-C6-O7 -179°; O5-C6-C8-C9 178°	0.011
4	H12-N1-C2-C3 57°; N1-C2-C3-N4 68°; C3-N4-O5-C6 177°; N4-O5-C6-O7 176°; O5-C6-C8-C9 -171°	0.020

### NC/C=N/OC(=O)CCN

conformer	shape	energy above the lowest (eV)
1	H11-N1-C2-C3 -73°; N1-C2-C3-N4 123°; C3-N4-O5-C6 174°; N4-O5-C6-O7 -3°; O5-C6-C8-C9 174°	0.000
2	H11-N1-C2-C3 168°; N1-C2-C3-N4 121°; C3-N4-O5-C6 168°; N4-O5-C6-O7 -6°; O5-C6-C8-C9 177°	0.003
3	H11-N1-C2-C3 -55°; N1-C2-C3-N4 2°; C3-N4-O5-C6 -168°; N4-O5-C6-O7 4°; O5-C6-C8-C9 178°	0.015
4	H11-N1-C2-C3 169°; N1-C2-C3-N4 120°; C3-N4-O5-C6 166°; N4-O5-C6-O7 -6°; O5-C6-C8-C9 179°	0.030
5	H11-N1-C2-C3 58°; N1-C2-C3-N4 0°; C3-N4-O5-C6 -179°; N4-O5-C6-O7 0°; O5-C6-C8-C9 116°	0.055

### NC/C=N/OC(=O)CCO

conformer	shape	energy above the lowest (eV)
1	H11-N1-C2-C3 59°; N1-C2-C3-N4 0°; C3-N4-O5-C6 179°; N4-O5-C6-O7 1°; O5-C6-C8-C9 -171°; hydrogen bond O10-H···O7 2.16 Å	0.000
2	H11-N1-C2-C3 -73°; N1-C2-C3-N4 122°; C3-N4-O5-C6 175°; N4-O5-C6-O7 -4°; O5-C6-C8-C9 170°; hydrogen bond O10-H···O7 2.15 Å	0.013
3	H11-N1-C2-C3 58°; N1-C2-C3-N4 -1°; C3-N4-O5-C6 180°; N4-O5-C6-O7 179°; O5-C6-C8-C9 -177°; hydrogen bond O10-H···O7 2.17 Å	0.018
4	H11-N1-C2-C3 63°; N1-C2-C3-N4 115°; C3-N4-O5-C6 177°; N4-O5-C6-O7 180°; O5-C6-C8-C9 180°; hydrogen bond O10-H···O7 2.18 Å	0.029
5	H11-N1-C2-C3 -57°; N1-C2-C3-N4 115°; C3-N4-O5-C6 171°; N4-O5-C6-O7 -3°; O5-C6-C8-C9 -178°; hydrogen bond O10-H···O7 2.19 Å	0.031

### NC/C=N\OC(=O)CCO

conformer	shape	energy above the lowest (eV)
1	H11-N1-C2-C3 -61°; N1-C2-C3-N4 69°; C3-N4-O5-C6 179°; N4-O5-C6-O7 179°; O5-C6-C8-C9 -177°; hydrogen bond O10-H···O7 2.17 Å	0.000
2	H11-N1-C2-C3 -75°; N1-C2-C3-N4 172°; C3-N4-O5-C6 -176°; N4-O5-C6-O7 4°; O5-C6-C8-C9 -173°; hydrogen bond O10-H···O7 2.17 Å	0.010
3	H11-N1-C2-C3 75°; N1-C2-C3-N4 -173°; C3-N4-O5-C6 -178°; N4-O5-C6-O7 0°; O5-C6-C8-C9 177°; hydrogen bond O10-H···O7 2.19 Å	0.012
4	H11-N1-C2-C3 53°; N1-C2-C3-N4 -69°; C3-N4-O5-C6 154°; N4-O5-C6-O7 -3°; O5-C6-C8-C9 99°; hydrogen bond N1-H···O10 2.27 Å	0.103
5	H11-N1-C2-C3 57°; N1-C2-C3-N4 69°; C3-N4-O5-C6 178°; N4-O5-C6-O7 179°; O5-C6-C8-C9 -178°	0.111

### NC/C=N/OC(=O)Cc1ccc([N+](=O)[O-])cc1

conformer	shape	energy above the lowest (eV)
1	H18-N1-C2-C3 -58°; N1-C2-C3-N4 0°; C3-N4-O5-C6 176°; N4-O5-C6-O7 1°; O5-C6-C8-C9 94°	0.000
2	H18-N1-C2-C3 55°; N1-C2-C3-N4 2°; C3-N4-O5-C6 176°; N4-O5-C6-O7 -178°; O5-C6-C8-C9 -73°	0.001
3	H18-N1-C2-C3 -57°; N1-C2-C3-N4 -3°; C3-N4-O5-C6 -177°; N4-O5-C6-O7 179°; O5-C6-C8-C9 74°	0.002
4	H18-N1-C2-C3 55°; N1-C2-C3-N4 -2°; C3-N4-O5-C6 171°; N4-O5-C6-O7 -1°; O5-C6-C8-C9 88°	0.002
5	H18-N1-C2-C3 57°; N1-C2-C3-N4 0°; C3-N4-O5-C6 -180°; N4-O5-C6-O7 0°; O5-C6-C8-C9 179°	0.021

### NC/C=N\OC(=O)Cc1ccc([N+](=O)[O-])cc1

conformer	shape	energy above the lowest (eV)
1	H18-N1-C2-C3 -78°; N1-C2-C3-N4 172°; C3-N4-O5-C6 176°; N4-O5-C6-O7 178°; O5-C6-C8-C9 -78°	0.000
2	H18-N1-C2-C3 60°; N1-C2-C3-N4 68°; C3-N4-O5-C6 -172°; N4-O5-C6-O7 1°; O5-C6-C8-C9 -35°	0.024
3	H18-N1-C2-C3 60°; N1-C2-C3-N4 69°; C3-N4-O5-C6 -172°; N4-O5-C6-O7 0°; O5-C6-C8-C9 -59°	0.025
4	H18-N1-C2-C3 -61°; N1-C2-C3-N4 68°; C3-N4-O5-C6 178°; N4-O5-C6-O7 177°; O5-C6-C8-C9 -177°	0.044